**Proton affinities of O=C(OC12CCCCC1CCN2)c1nnc[nH]1 (calculated, gas phase, 298.15 K, ±3 kJ/mol)**

ion formed: atom; proton affinity (kJ/mol)
O=C(OC12CCCCC1CC[NH2+]2)c1nnc[nH]1: N; 950.3